**Bond strengths (computed, isolated molecules, 298.15 K, machine-learned potential, ±0.02 eV)**

O=C(CBr)CC(O)C(=O)O

bond	radicals formed	bond dissociation enthalpy (eV)
C-Br	[CH2]C(=O)CC(O)C(=O)O + bromine atom ([Br])	2.677
C-C	[CH2]C(=O)CBr + O=C(O)[CH]O	3.038
C-C	O=[C]CC(O)C(=O)O + [CH2]Br	3.620
C-H	O=C(CBr)C[C](O)C(=O)O + hydrogen atom ([H])	3.667
C-C	O=[C]CBr + [CH2]C(O)C(=O)O	3.689
C-C	O=C(CBr)C[CH]O + O=[C]O	3.810
C-O	O=C(O)[CH]CC(=O)CBr + hydroxyl radical ([OH])	3.931
C-H	O=C([CH]Br)CC(O)C(=O)O + hydrogen atom ([H])	3.950
C-H	O=C([CH]C(O)C(=O)O)CBr + hydrogen atom ([H])	4.007
O-H	[O]C(CC(=O)CBr)C(=O)O + hydrogen atom ([H])	4.722
C-O	O=[C]C(O)CC(=O)CBr + hydroxyl radical ([OH])	4.791
O-H	[O]C(=O)C(O)CC(=O)CBr + hydrogen atom ([H])	4.843

O=C(CBr)CC(O)Oc1ccccc1

bond	radicals formed	bond dissociation enthalpy (eV)
C-Br	[CH2]C(=O)CC(O)Oc1ccccc1 + bromine atom ([Br])	2.707
C-O	O=C(CBr)C[CH]O + phenoxy radical ([O]c1ccccc1)	3.067
C-C	O=[C]CC(O)Oc1ccccc1 + [CH2]Br	3.607
C-C	[CH2]C(=O)CBr + O[CH]Oc1ccccc1	3.704
C-C	O=[C]CBr + [CH2]C(O)Oc1ccccc1	3.746
C-H	O=C([CH]Br)CC(O)Oc1ccccc1 + hydrogen atom ([H])	3.966
C-H	O=C([CH]C(O)Oc1ccccc1)CBr + hydrogen atom ([H])	4.168
C-H	O=C(CBr)C[C](O)Oc1ccccc1 + hydrogen atom ([H])	4.246
C-O	O=C(CBr)C[CH]Oc1ccccc1 + hydroxyl radical ([OH])	4.347
C-O	[O]C(O)CC(=O)CBr + phenyl radical ([c]1ccccc1)	4.511
O-H	[O]C(CC(=O)CBr)Oc1ccccc1 + hydrogen atom ([H])	4.712
C-H	O=C(CBr)CC(O)Oc1c[c]ccc1 + hydrogen atom ([H])	4.881
C-H	O=C(CBr)CC(O)Oc1[c]cccc1 + hydrogen atom ([H])	4.917
C-H	O=C(CBr)CC(O)Oc1cc[c]cc1 + hydrogen atom ([H])	4.928

O=C(CC(O)CCl)C[N+](=O)[O-]

bond	radicals formed	bond dissociation enthalpy (eV)
C-N	[CH2]C(=O)CC(O)CCl + O=[N+][O-]	2.181
C-C	[CH2]C(=O)C[N+](=O)[O-] + O[CH]CCl	3.471
C-C	O=[C]CC(O)CCl + [CH2][N+](=O)[O-]	3.510
C-Cl	[CH2]C(O)CC(=O)C[N+](=O)[O-] + chlorine atom ([Cl])	3.698
C-C	O=C(C[CH]O)C[N+](=O)[O-] + [CH2]Cl	3.732
C-C	O=[C]C[N+](=O)[O-] + [CH2]C(O)CCl	3.764
C-H	O=C(C[C](O)CCl)C[N+](=O)[O-] + hydrogen atom ([H])	4.044
C-H	O=C([CH]C(O)CCl)C[N+](=O)[O-] + hydrogen atom ([H])	4.060
C-H	O=C([CH][N+](=O)[O-])CC(O)CCl + hydrogen atom ([H])	4.161
C-O	O=C(C[CH]CCl)C[N+](=O)[O-] + hydroxyl radical ([OH])	4.164
C-H	O=C(CC(O)[CH]Cl)C[N+](=O)[O-] + hydrogen atom ([H])	4.331
O-H	[O]C(CCl)CC(=O)C[N+](=O)[O-] + hydrogen atom ([H])	4.739

O=C(CC1CCC1)CC(O)C(F)F

bond	radicals formed	bond dissociation enthalpy (eV)
C-C	[CH2]C(=O)CC1CCC1 + O[CH]C(F)F	3.670
C-C	[CH2]C(=O)CC(O)C(F)F + [CH]1CCC1	3.694
C-C	O=[C]CC(O)C(F)F + [CH2]C1CCC1	3.716
C-C	O=[C]CC1CCC1 + [CH2]C(O)C(F)F	3.738
C-H	O=C([CH]C1CCC1)CC(O)C(F)F + hydrogen atom ([H])	3.970
C-C	O=C(C[CH]O)CC1CCC1 + F[CH]F	3.974
C-H	O=C(C[C](O)C(F)F)CC1CCC1 + hydrogen atom ([H])	4.058
C-H	O=C([CH]C(O)C(F)F)CC1CCC1 + hydrogen atom ([H])	4.131
C-O	O=C(C[CH]C(F)F)CC1CCC1 + hydroxyl radical ([OH])	4.237
C-H	O=C(C[C]1CCC1)CC(O)C(F)F + hydrogen atom ([H])	4.261
C-H	O=C(CC1C[CH]C1)CC(O)C(F)F + hydrogen atom ([H])	4.352
C-H	O=C(CC1[CH]CC1)CC(O)C(F)F + hydrogen atom ([H])	4.353
C-H	O=C(CC1CCC1)CC(O)[C](F)F + hydrogen atom ([H])	4.493
O-H	[O]C(CC(=O)CC1CCC1)C(F)F + hydrogen atom ([H])	4.786
C-F	O=C(CC(O)[CH]F)CC1CCC1 + fluorine atom ([F])	5.285

O=C(CC1CCC1)CC(O)c1ccncc1

bond	radicals formed	bond dissociation enthalpy (eV)
C-C	[CH2]C(=O)CC1CCC1 + O[CH]c1ccncc1	3.084
C-H	O=C(C[C](O)c1ccncc1)CC1CCC1 + hydrogen atom ([H])	3.543
C-C	O=[C]CC(O)c1ccncc1 + [CH2]C1CCC1	3.663
C-C	[CH2]C(=O)CC(O)c1ccncc1 + [CH]1CCC1	3.667
C-O	O=C(C[CH]c1ccncc1)CC1CCC1 + hydroxyl radical ([OH])	3.713
C-C	O=[C]CC1CCC1 + [CH2]C(O)c1ccncc1	3.768
C-H	O=C([CH]C1CCC1)CC(O)c1ccncc1 + hydrogen atom ([H])	3.899
C-H	O=C([CH]C(O)c1ccncc1)CC1CCC1 + hydrogen atom ([H])	4.078
C-H	O=C(C[C]1CCC1)CC(O)c1ccncc1 + hydrogen atom ([H])	4.170
C-C	O=C(C[CH]O)CC1CCC1 + [c]1ccncc1	4.283
C-H	O=C(CC1C[CH]C1)CC(O)c1ccncc1 + hydrogen atom ([H])	4.314
C-H	O=C(CC1[CH]CC1)CC(O)c1ccncc1 + hydrogen atom ([H])	4.321
C-H	O=C(CC1CCC1)CC(O)c1c[c]ncc1 + hydrogen atom ([H])	4.630
O-H	[O]C(CC(=O)CC1CCC1)c1ccncc1 + hydrogen atom ([H])	4.690
C-H	O=C(CC1CCC1)CC(O)c1[c]cncc1 + hydrogen atom ([H])	4.875

O=C(CCO)CC1CO1

bond	radicals formed	bond dissociation enthalpy (eV)
C-C	O=[C]CCO + [CH2]C1CO1	3.568
C-C	[CH2]C(=O)CC1CO1 + [CH2]O	3.600
C-C	O=[C]CC1CO1 + [CH2]CO	3.772
C-C	[CH2]C(=O)CCO + [CH]1CO1	3.902
C-H	O=C([CH]C1CO1)CCO + hydrogen atom ([H])	3.937
C-H	O=C([CH]CO)CC1CO1 + hydrogen atom ([H])	4.054
C-H	O=C(C[CH]O)CC1CO1 + hydrogen atom ([H])	4.116
C-O	[CH2]CC(=O)CC1CO1 + hydroxyl radical ([OH])	4.185
C-H	O=C(CCO)C[C]1CO1 + hydrogen atom ([H])	4.432
C-H	O=C(CCO)CC1[CH]O1 + hydrogen atom ([H])	4.512
O-H	[O]CCC(=O)CC1CO1 + hydrogen atom ([H])	4.671

O=C(CCO)CCO

bond	radicals formed	bond dissociation enthalpy (eV)
C-C	[CH2]C(=O)CCO + [CH2]O	3.507
C-C	O=[C]CCO + [CH2]CO	3.691
C-H	O=C([CH]CO)CCO + hydrogen atom ([H])	3.980
C-H	O=C(C[CH]O)CCO + hydrogen atom ([H])	4.022
C-O	[CH2]CC(=O)CCO + hydroxyl radical ([OH])	4.075
O-H	[O]CCC(=O)CCO + hydrogen atom ([H])	4.574

O=C(CCO)Cc1ccc(C(F)(F)F)cc1

bond	radicals formed	bond dissociation enthalpy (eV)
C-C	O=[C]CCO + [CH2]c1ccc(C(F)(F)F)cc1	3.135
C-C	[CH2]C(=O)Cc1ccc(C(F)(F)F)cc1 + [CH2]O	3.614
C-H	O=C([CH]c1ccc(C(F)(F)F)cc1)CCO + hydrogen atom ([H])	3.652
C-C	O=[C]Cc1ccc(C(F)(F)F)cc1 + [CH2]CO	3.769
C-H	O=C([CH]CO)Cc1ccc(C(F)(F)F)cc1 + hydrogen atom ([H])	4.070
C-H	O=C(C[CH]O)Cc1ccc(C(F)(F)F)cc1 + hydrogen atom ([H])	4.116
C-O	[CH2]CC(=O)Cc1ccc(C(F)(F)F)cc1 + hydroxyl radical ([OH])	4.169
C-C	[CH2]C(=O)CCO + FC(F)(F)c1cc[c]cc1	4.209
O-H	[O]CCC(=O)Cc1ccc(C(F)(F)F)cc1 + hydrogen atom ([H])	4.667
C-C	O=C(CCO)Cc1cc[c]cc1 + F[C](F)F	4.791
C-H	O=C(CCO)Cc1[c]cc(C(F)(F)F)cc1 + hydrogen atom ([H])	4.915
C-H	O=C(CCO)Cc1c[c]c(C(F)(F)F)cc1 + hydrogen atom ([H])	4.951
C-F	O=C(CCO)Cc1ccc([C](F)F)cc1 + fluorine atom ([F])	5.159